Pair of linked rings of single atoms of Cl, Na and O, Na4Cl10O9, computed

Start (Å):
O 3.83 0.06 -0.04
Cl 1.83 3.19 -0.02
Cl 0.05 3.73 -0.00
Cl -1.91 3.39 0.08
O -3.14 1.86 0.02
Cl -3.74 -0.02 -0.03
Cl -3.24 -1.82 0.01
O -2.04 -3.35 0.03
Cl -0.05 -3.68 -0.00
O 1.90 -3.17 -0.01
Cl 3.17 -1.81 -0.03
Cl 7.70 -0.07 -0.16
O 7.15 0.04 1.83
O 5.62 -0.04 3.13
Na 3.90 0.06 3.63
O 1.96 0.01 3.39
Na 0.61 -0.03 1.81
O 0.29 0.02 0.03
Cl 0.64 0.03 -1.79
Na 1.89 0.01 -3.29
Na 3.90 -0.01 -3.67
O 5.71 0.02 -3.11
Cl 6.92 -0.00 -1.89

Relaxed: Na4Cl7O8, ClO and Cl2 (chlorine)
Energy released: 595 kcal/mol, ±2%

Relaxed positions (Å):
O (3.63, -0.91, -2.09); Cl (2.89, 1.48, -1.30); Cl (2.38, 3.33, -0.73); Cl (-2.89, 1.80, 0.17); O (-3.94, 1.94, 1.33); Cl (-4.98, -0.64, 1.76); Cl (-5.66, -2.51, 1.93); O (-2.61, -3.10, 0.65); Cl (-1.88, -1.90, -0.06); O (1.99, -2.16, -0.63); Cl (3.50, -1.94, -0.88); Cl (6.56, 0.48, 0.33); O (7.62, 0.17, 3.84); O (6.42, 0.24, 3.95); Na (4.58, 0.47, 1.94); O (2.47, 0.11, 2.08); Na (0.85, -0.60, 0.80); O (-0.28, -0.14, -1.08); Cl (-0.70, 1.23, -1.95); Na (1.24, -0.92, -2.44); Na (5.51, 0.36, -1.94); O (7.45, 0.87, -3.25); Cl (8.84, 0.76, -2.54)

Heated to 2200 K, 1.5 ps at each temperature: Na4Cl3O4, 2 Cl2 (chlorine), 3 ClO and O2


Table of single atoms of C and N, C18N4

Start (Å):
C -3.08 -2.07 -0.03
C -1.65 -2.03 -0.00
C -0.15 -2.03 0.15
C 1.32 -1.99 -0.03
C 2.79 -2.03 0.02
C 3.02 -0.83 -0.02
C 3.20 0.56 0.01
C 3.05 2.02 0.07
C 1.63 1.95 0.04
C 0.19 1.95 -0.01
C -1.40 2.04 -0.00
C -2.80 2.09 -0.02
C -3.07 0.88 0.00
C -2.98 -0.60 0.06
N -3.07 -2.06 -1.52
N -3.05 -1.95 -3.18
C -3.10 2.10 -1.46
C -3.08 2.00 -3.12
N 3.06 -2.03 -1.54
N 3.08 -2.01 -3.18
C 3.04 2.06 -1.60
C 3.11 2.04 -3.13

Relaxed: C18N2 and N2 (nitrogen)
Energy released: 868 kcal/mol, ±2%

Heated to 2200 K, 1.5 ps at each temperature: C18 and 2 N2


Tree of single atoms of H and N, H5N7

Start (Å):
N (0.11, 0.05, 0.07); H (0.06, 1.00, -0.04); N (0.05, 2.16, -0.05); N (-0.03, 2.90, 0.03); N (0.01, 4.00, 0.11); N (-0.03, 4.91, -0.06); N (-2.29, 2.18, 0.06); N (-1.06, 1.74, 0.01); H (1.16, 1.77, -0.02); H (2.15, 2.19, -0.03); H (-1.40, 3.91, -0.07); H (1.49, 4.00, -0.06)

Relaxed: HN, 3 N2, H2 (hydrogen) and 2 H
Energy released: 1413 kcal/mol, ±2%